Calculated geometry (isolated molecules, Å, at the energy minimum):

FC(F)[C@@H]1CC[C@H](Cc2cnnnc2)OC1, C10H13F2N3O:

Rotational constants (GHz): 0.812, 0.352, 0.307

29
C10H13F2N3O
H 1.07 0.56 -2.79
N 2.19 1.61 2.42
C -0.99 0.61 -2.10
C 0.15 -1.30 -0.27
H 0.03 -2.22 -0.86
H -1.82 -1.45 0.56
C 0.36 -0.08 -2.27
H 2.62 0.58 0.69
C 0.96 -1.66 0.98
C -1.21 -0.71 0.04
H -2.15 -1.17 -1.84
F -0.10 2.76 -2.36
C 0.53 -0.36 3.11
N 1.51 1.67 3.55
H -2.84 0.23 -1.04
H -1.10 0.14 0.71
N 0.69 0.69 3.91
H 0.44 -2.45 1.52
H -0.16 -1.12 3.47
O 0.94 -0.39 -1.01
H 1.92 -2.06 0.65
H -0.29 1.99 -0.54
F -2.02 2.58 -1.33
C -1.91 -0.28 -1.25
H -1.43 0.76 -3.09
C -0.81 1.98 -1.50
C 2.04 0.56 1.60
H 0.23 -1.00 -2.85
C 1.18 -0.49 1.90

N[C@@](O)([SiH3])CC(=O)O, C3H9NO3Si:

Rotational constants (GHz): 2.535, 1.160, 1.062

17
C3H9NO3Si
H -0.43 -0.57 1.85
H 1.56 2.07 -1.68
H -1.69 0.86 -0.35
H 0.93 -1.20 0.91
O -1.10 1.40 0.19
H 0.66 1.49 2.04
H -1.61 -3.29 -0.06
O -1.75 -1.15 -0.79
H -0.03 0.47 -2.55
H 1.20 2.37 0.78
C 0.16 0.72 0.24
Si 0.97 0.73 -1.49
N 1.06 1.42 1.11
C -0.99 -1.53 0.07
C -0.03 -0.68 0.83
O -0.94 -2.82 0.46
H 2.04 -0.30 -1.56

OB(O)CO/C=C\c1cccs1, C7H9BO3S:

Rotational constants (GHz): 1.899, 0.419, 0.344

21
C7H9BO3S
H 2.72 2.22 -3.73
H 1.85 0.99 -0.73
H -2.17 -1.68 2.94
C -0.08 -1.36 3.61
O 1.82 1.90 -3.76
H -2.78 -1.00 0.52
H -2.22 -0.04 -1.62
O 2.26 1.37 -1.51
C -1.17 -1.33 2.70
C -1.48 -0.12 -0.84
O -0.24 0.35 -1.13
S 0.81 -0.35 1.44
C -0.85 -0.81 1.47
B 1.42 1.39 -2.57
C -1.76 -0.65 0.36
C 1.06 -0.86 3.06
H -0.22 0.02 -3.18
H -0.79 1.61 -2.68
C -0.06 0.83 -2.46
H -0.14 -1.73 4.62
H 2.03 -0.76 3.51

c1cc2c([nH]1)C[C@@H]1CCNC[C@@H]1C2, C11H16N2:

Rotational constants (GHz): 1.833, 0.565, 0.504

29
C11H16N2
H -0.60 -2.24 0.99
C -1.15 1.39 -0.43
H 3.15 -0.49 2.00
H 3.48 0.90 0.15
C -1.74 -2.05 -1.69
C 1.13 -0.30 2.20
H 0.10 1.96 1.21
C -1.14 -1.14 -0.77
H 0.76 -1.71 0.03
N -2.33 0.03 -2.23
C -0.23 -1.41 0.39
H -1.65 -3.12 -1.71
H -2.76 0.80 -2.70
H 2.58 1.81 1.37
H -1.99 1.75 0.17
C 2.54 0.94 0.68
H -0.98 -0.09 1.90
H -0.91 2.18 -1.15
H 1.08 -1.24 2.75
C -2.47 -1.29 -2.58
C 0.06 1.14 0.48
H 1.12 0.52 2.93
C -0.08 -0.17 1.28
C 1.38 1.15 -0.28
H 1.50 2.10 -0.80
H -3.07 -1.58 -3.42
N 2.36 -0.31 1.41
C -1.52 0.12 -1.13
H 1.39 0.36 -1.03